Isomers, calculated (isolated molecules, 298.15 K)

**C7H7BrN2O (±0.5 kcal/mol)**

isomer: relative enthalpy (kcal/mol)
- CC(=O)Nc1cccnc1Br: 0.0
- CC(=O)Nc1ncccc1Br: 0.2

**C7H12O4 (±0.2 kcal/mol)**

- COCCC(=O)/C=C(\O)CO: 0.0
- COCCC(=O)/C=C(/O)CO: 6.5

**C11H19NO (±0.2 kcal/mol)**

- CC(C)(C)/C=N/C(=O)CC1CCC1: 0.0
- CC(C)(C)/C=N\C(=O)CC1CCC1: 3.0

**C3H4N4OS (±0.19 kcal/mol)**

- O/N=C\n1cc(S)nn1: 0.0
- O/N=C/n1cc(S)nn1: 0.1

**C14H14O (±0.7 kcal/mol)**

- COc1ccc(-c2ccc(C)cc2)cc1: 0.0
- COC(c1ccccc1)c1ccccc1: 7.1
- C=CCc1ccc(-c2ccc(C)cc2)o1: 16.2
- C(=C\c1ccco1)/CCc1ccccc1: 19.4
- C=C/C=C/C=C/C=C\Oc1ccccc1: 45.9
- C#CC/C=C/C(=O)CCc1ccccc1: 48.8
- C#C[C@@H]1CCC=C[C@H]1Oc1ccccc1: 51.9
- C=C(C#CC)/C=C/c1ccc(OC)cc1: 60.1

**C11H17BrFNO (±0.2 kcal/mol)**

- C[C@@]1(C(=O)C[C@]2(Br)CCC[C@H](F)C2)CN1: 0.0
- C[C@@]1(C(=O)C[C@@]2(Br)CCC[C@@H](F)C2)CN1: 0.1
- C[C@@]1(C(=O)C[C@@]2(Br)CCC[C@H](F)C2)CN1: 2.1
- C[C@@]1(C(=O)C[C@]2(Br)CCC[C@@H](F)C2)CN1: 2.7

**C7H11NS (±0.19 kcal/mol)**

- C#C[C@@H]1SCCC[C@@H]1N: 0.0
- C#C[C@@H]1SCCC[C@H]1N: 0.6

**C13H13N3O (±0.3 kcal/mol)**

- CCOc1ccccc1/N=C/c1ccnnc1: 0.0
- CCOc1ccccc1/N=C\c1ccnnc1: 3.4